Relaxed molecules: calculated positions (Å); atoms in the order of the SMILES, hydrogens last

COC[C@@H]1C=CCC[C@@H]1C(C)=O

28
COC[C@@H]1C=CCC[C@@H]1C(C)=O
C -1.271 -0.346 2.976
O -0.124 -0.455 2.161
C 0.090 0.704 1.382
C 0.962 0.317 0.197
C 1.646 1.526 -0.378
C 1.389 2.035 -1.585
C 0.353 1.469 -2.508
C -0.602 0.540 -1.773
C 0.167 -0.437 -0.892
C -0.756 -1.478 -0.278
C -0.128 -2.782 0.132
O -1.947 -1.275 -0.169
H -1.336 -1.255 3.566
H -1.196 0.514 3.650
H -2.170 -0.248 2.361
H 0.578 1.479 1.985
H -0.868 1.104 1.031
H 1.732 -0.348 0.599
H 2.398 1.995 0.247
H 1.953 2.895 -1.923
H -0.201 2.284 -2.978
H 0.850 0.934 -3.323
H -1.284 1.122 -1.153
H -1.226 -0.010 -2.478
H 0.901 -0.970 -1.509
H -0.827 -3.357 0.733
H 0.788 -2.605 0.694
H 0.130 -3.348 -0.765

Bonds of each atom but hydrogen, with their lengths:
C1: O2 1.411, H13 1.086, H14 1.095, H15 1.094
O2: C1 1.411, C3 1.413
C3: O2 1.413, C4 1.521, H16 1.097, H17 1.096
C4: C3 1.521, C5 1.503, C9 1.545, H18 1.094
C5: C4 1.503, C6 1.335, H19 1.084
C6: C5 1.335, C7 1.499, H20 1.083
C7: C6 1.499, C8 1.522, H21 1.092, H22 1.094
C8: C7 1.522, C9 1.524, H23 1.090, H24 1.090
C9: C4 1.545, C8 1.524, C10 1.521, H25 1.097
C10: C9 1.521, C11 1.504, O12 1.213
C11: C10 1.504, H26 1.086, H27 1.089, H28 1.092
O12: C10 1.213

C=C[C@@H](CCl)S/C=C\C(C)=O

22
C=C[C@@H](CCl)S/C=C\C(C)=O
C -0.547 2.994 -0.860
C 0.361 2.034 -1.025
C 0.038 0.677 -1.549
C 0.890 0.284 -2.745
Cl 0.545 1.340 -4.135
S 0.383 -0.616 -0.294
C -0.738 -0.122 0.944
C -1.009 -0.710 2.122
C -0.438 -1.938 2.714
C 0.604 -2.725 1.966
O -0.826 -2.293 3.812
H -1.584 2.835 -1.125
H -0.274 3.963 -0.471
H 1.399 2.205 -0.760
H -1.016 0.609 -1.819
H 0.679 -0.735 -3.056
H 1.948 0.381 -2.518
H -1.257 0.797 0.704
H -1.743 -0.232 2.756
H 1.477 -2.105 1.761
H 0.894 -3.579 2.569
H 0.211 -3.063 1.007

Bonds of each atom but hydrogen, with their lengths:
C1: C2 1.332, H12 1.082, H13 1.079
C2: C1 1.332, C3 1.490, H14 1.085
C3: C2 1.490, C4 1.520, S6 1.835, H15 1.090
C4: C3 1.520, Cl5 1.779, H16 1.086, H17 1.086
Cl5: C4 1.779
S6: C3 1.835, C7 1.742
C7: S6 1.742, C8 1.344, H18 1.082
C8: C7 1.344, C9 1.478, H19 1.081
C9: C8 1.478, C10 1.505, O11 1.217
C10: C9 1.505, H20 1.090, H21 1.085, H22 1.090
O11: C9 1.217